**Geometry (calculated, isolated molecules, Å, at the energy minimum)**

23
C7H12O3Si
C 0.0232 0.6298 0.1471
C 0.2451 -2.1942 -1.5875
Si -1.3982 -2.7179 1.7039
O -0.1128 3.1123 -1.1568
C -0.9350 -2.0651 -0.9827
H 0.9999 5.0675 -1.4391
C 0.9404 3.3875 -0.6329
O -0.0259 -0.6413 0.7798
H 1.1452 -1.7979 -1.1382
O 1.5619 4.5684 -0.8336
H -2.5009 -3.6136 1.2992
H -1.8276 -2.4737 -1.4439
C 1.6996 2.5200 0.2785
H 0.0183 0.5250 -0.9406
C 1.2738 1.2975 0.6136
H -0.8580 1.2205 0.4155
H -0.1561 -3.4947 1.8567
H 2.6243 2.9120 0.6735
H 1.8749 0.7045 1.2922
H -2.0366 -0.7845 0.3100
C -1.1379 -1.4157 0.3532
H -1.7476 -2.0535 2.9733
H 0.3301 -2.6928 -2.5413
SMILES: C=C[C@@H]([SiH3])OC/C=C\C(=O)O

27
C9H16OSi
H -3.9417 0.6098 2.8408
H -2.5055 2.5640 2.1636
C -1.3563 -0.3798 0.7748
H -1.9823 -0.6039 -1.2184
C -2.0394 1.5955 2.2568
C -0.1697 -1.8157 -0.8728
H 3.4234 -0.0617 1.3684
H 3.0607 -1.3447 -0.6803
H -0.5768 -2.7288 -1.3046
C -2.8928 0.4340 2.6598
H -0.6084 -0.6628 1.5128
C 1.4085 -0.1326 -1.4762
H 2.9425 1.7880 -2.7009
H 0.4406 -2.0826 -0.0045
C -2.4025 0.5433 1.2363
O 0.6517 -1.2653 -1.9035
H 3.1788 -0.4454 -3.5665
C -1.2607 -0.8835 -0.4577
H 2.0067 1.0443 0.9316
H 0.7442 0.6367 -1.0620
H -1.0156 1.6116 2.6000
H -2.4446 -0.3328 3.2738
C 2.6318 0.1966 0.6798
H -3.1374 0.8252 0.4951
C 2.4340 -0.4900 -0.4461
H 1.1906 0.8344 -4.0579
Si 2.2201 0.5462 -3.0424
SMILES: C=C[C@@H]([SiH3])OC/C=C/C1CC1

23
C9H12O2
C 2.8471 0.3515 -0.1766
C -2.0715 0.2096 0.1531
C 3.6093 0.0329 0.8664
C 1.4910 -0.2333 -0.4346
H -4.0067 1.4441 -1.2923
H -0.3490 -2.2765 1.2803
C -3.8701 1.8265 -0.2897
H -2.8293 1.7054 1.5291
H -2.1922 -0.1967 -0.8471
H -0.5280 -1.8178 -0.4185
H 3.2669 -0.6694 1.6114
H -1.0034 0.0916 1.9604
C -1.1451 -0.3159 0.9651
O 1.3765 -0.5580 -2.8238
H 4.5825 0.4833 0.9927
H 1.8759 -2.0822 -1.5899
H -4.5033 2.6425 0.0239
C 1.5774 -1.0266 -1.7326
C -0.2548 -1.4504 0.5773
H 3.1895 1.0529 -0.9273
C -2.9483 1.3059 0.5283
O 1.1250 -1.0895 0.6203
H 0.7606 0.5701 -0.5761
SMILES: C=C/C=C/CO[C@@H](C=C)C=O